Conformers (calculated, isolated molecules, atoms numbered as in the SMILES, hydrogens last, from a machine-learned potential, ±0.004 eV):

COc1c(/C=N/O)nc2ccc(C(F)(F)F)c(P(C)C)c2c1N:

| conformer | shape | relative energy (eV) |
| --- | --- | --- |
| 1 | C1-O2-C3-C4 -95°; C3-C4-C5-N6 13°; C5-N6-O7-H28 179°; C11-C12-C13-F14 -154°; C12-C17-P18-C19 126° | 0.000 |
| 2 | C1-O2-C3-C4 86°; C3-C4-C5-N6 -6°; C5-N6-O7-H28 -179°; C11-C12-C13-F14 -28°; C12-C17-P18-C19 24° | 0.076 |
| 3 | C1-O2-C3-C4 -67°; C3-C4-C5-N6 -8°; C5-N6-O7-H28 178°; C11-C12-C13-F14 34°; C12-C17-P18-C19 -27° | 0.077 |

COc1c(/C=N\O)nsc1C(=O)O:

| conformer | shape | relative energy (eV) |
| --- | --- | --- |
| 1 | C1-O2-C3-C4 -147°; C3-C4-C5-N6 178°; C5-N6-O7-H18 0°; S9-C10-C11-O12 -160°; C10-C11-O13-H19 -176°; hydrogen bond O7-H···N8 1.81 Å | 0.000 |
| 2 | C1-O2-C3-C4 97°; C3-C4-C5-N6 -178°; C5-N6-O7-H18 -1°; S9-C10-C11-O12 5°; C10-C11-O13-H19 -179°; hydrogen bond O7-H···N8 1.81 Å | 0.053 |
| 3 | C1-O2-C3-C4 48°; C3-C4-C5-N6 44°; C5-N6-O7-H18 176°; S9-C10-C11-O12 0°; C10-C11-O13-H19 0° | 0.061 |
| 4 | C1-O2-C3-C4 127°; C3-C4-C5-N6 -55°; C5-N6-O7-H18 -178°; S9-C10-C11-O12 170°; C10-C11-O13-H19 178° | 0.086 |

COc1c(C=O)cc(NC(C)=O)c(NCc2ccccc2)c1Cl:

| conformer | shape | relative energy (eV) |
| --- | --- | --- |
| 1 | C1-O2-C3-C4 -96°; C3-C4-C5-O6 177°; C7-C8-N9-C10 15°; C8-N9-C10-C11 176°; C8-C13-N14-C15 99° | 0.000 |
| 2 | C1-O2-C3-C4 -88°; C3-C4-C5-O6 13°; C7-C8-N9-C10 11°; C8-N9-C10-C11 176°; C8-C13-N14-C15 100° | 0.012 |
| 3 | C1-O2-C3-C4 94°; C3-C4-C5-O6 -179°; C7-C8-N9-C10 -25°; C8-N9-C10-C11 -179°; C8-C13-N14-C15 -65° | 0.017 |
| 4 | C1-O2-C3-C4 97°; C3-C4-C5-O6 -178°; C7-C8-N9-C10 12°; C8-N9-C10-C11 -176°; C8-C13-N14-C15 84° | 0.041 |

COc1c(C=O)ccc(O)c1/N=C/[C@@H]1CCCCCS1:

| conformer | shape | relative energy (eV) |
| --- | --- | --- |
| 1 | C1-O2-C3-C4 98°; C3-C4-C5-O6 -179°; C8-C9-O10-H27 -175°; C9-C11-N12-C13 146°; N12-C13-C14-C15 12°; hydrogen bond O10-H···N12 2.06 Å | 0.000 |
| 2 | C1-O2-C3-C4 -97°; C3-C4-C5-O6 179°; C8-C9-O10-H27 176°; C9-C11-N12-C13 -153°; N12-C13-C14-C15 -119°; hydrogen bond O10-H···N12 2.03 Å | 0.040 |
| 3 | C1-O2-C3-C4 81°; C3-C4-C5-O6 -8°; C8-C9-O10-H27 -175°; C9-C11-N12-C13 147°; N12-C13-C14-C15 10°; hydrogen bond O10-H···N12 2.04 Å | 0.078 |
| 4 | C1-O2-C3-C4 -61°; C3-C4-C5-O6 -4°; C8-C9-O10-H27 -175°; C9-C11-N12-C13 132°; N12-C13-C14-C15 14°; hydrogen bond O10-H···N12 2.10 Å | 0.103 |
| 5 | C1-O2-C3-C4 78°; C3-C4-C5-O6 -7°; C8-C9-O10-H27 -175°; C9-C11-N12-C13 147°; N12-C13-C14-C15 -124°; hydrogen bond O10-H···N12 2.04 Å | 0.136 |

COc1c(CC(=O)[C@@H]2[C@@H]3CCC[C@H]3[C@H]3S[C@H]32)noc1Cl:

| conformer | shape | relative energy (eV) |
| --- | --- | --- |
| 1 | C1-O2-C3-C4 -116°; C3-C4-C5-C6 71°; C4-C5-C6-O7 -14°; C5-C6-C8-C9 -89° | 0.000 |
| 2 | C1-O2-C3-C4 -114°; C3-C4-C5-C6 74°; C4-C5-C6-O7 -21°; C5-C6-C8-C9 -87° | 0.001 |
| 3 | C1-O2-C3-C4 -76°; C3-C4-C5-C6 -39°; C4-C5-C6-O7 121°; C5-C6-C8-C9 -97° | 0.056 |
| 4 | C1-O2-C3-C4 -179°; C3-C4-C5-C6 -64°; C4-C5-C6-O7 156°; C5-C6-C8-C9 -84° | 0.076 |

COc1c(CCCl)ccc2ncnnc12:

| conformer | shape | relative energy (eV) |
| --- | --- | --- |
| 1 | C1-O2-C3-C4 139°; C3-C4-C5-C6 77°; C4-C5-C6-Cl7 64° | 0.000 |
| 2 | C1-O2-C3-C4 -143°; C3-C4-C5-C6 75°; C4-C5-C6-Cl7 63° | 0.008 |
| 3 | C1-O2-C3-C4 -140°; C3-C4-C5-C6 -78°; C4-C5-C6-Cl7 -179° | 0.009 |
| 4 | C1-O2-C3-C4 -141°; C3-C4-C5-C6 78°; C4-C5-C6-Cl7 180° | 0.023 |
| 5 | C1-O2-C3-C4 -133°; C3-C4-C5-C6 104°; C4-C5-C6-Cl7 -64° | 0.029 |